Computed bond dissociation enthalpy by substituent (isolated molecules, 298.15 K, machine-learned potential, ±2 kJ/mol):

substituent: molecule | product | bond dissociation enthalpy (kJ/mol)
cyano: CN(Cc1ccccc1)C(=O)CC#N | CN([C]=O)Cc1ccccc1 + [CH2]C#N | 321
methylthio: CSCC(=O)N(C)Cc1ccccc1 | [CH2]SC + CN([C]=O)Cc1ccccc1 | 327
methoxy: COCC(=O)N(C)Cc1ccccc1 | [CH2]OC + CN([C]=O)Cc1ccccc1 | 337
nitro: CN(Cc1ccccc1)C(=O)C[N+](=O)[O-] | CN([C]=O)Cc1ccccc1 + [CH2][N+](=O)[O-] | 345
acetoxy: CC(=O)OCC(=O)N(C)Cc1ccccc1 | [CH2]OC(C)=O + CN([C]=O)Cc1ccccc1 | 351
methyl: CCC(=O)N(C)Cc1ccccc1 | [CH2]C + CN([C]=O)Cc1ccccc1 | 356
trifluoromethyl: CN(Cc1ccccc1)C(=O)CC(F)(F)F | CN([C]=O)Cc1ccccc1 + [CH2]C(F)(F)F | 356
isopropyl: CC(C)CC(=O)N(C)Cc1ccccc1 | [CH2]C(C)C + CN([C]=O)Cc1ccccc1 | 359